Reaction enthalpies from bond strengths, computed (isolated molecules, 298.15 K, bond dissociation enthalpies in kJ/mol, ±2 kJ/mol):

NC(=O)c1cc(F)on1 + CCl → CNC(=O)c1cc(F)on1 + Cl: ΔH -10 kJ/mol
  broken: N-H in NC(=O)c1cc(F)on1 488, C-Cl in CCl 350
  formed: N-C in CNC(=O)c1cc(F)on1 417, H-Cl in Cl 431